Conformers of O=Cc1nscc1C(=O)O, computed (isolated molecules, atoms numbered as in the SMILES, hydrogens last, ±0.004 eV)

{"conformer": "1", "shape": "O1-C2-C3-N4 179°; C6-C7-C8-O9 0°; C7-C8-O10-H13 1°; hydrogen bond O10-H···O1 1.68 Å", "relative_energy_ev": 0.000}
{"conformer": "2", "shape": "O1-C2-C3-N4 0°; C6-C7-C8-O9 -180°; C7-C8-O10-H13 -180°", "relative_energy_ev": 0.181}
{"conformer": "3", "shape": "O1-C2-C3-N4 157°; C6-C7-C8-O9 -36°; C7-C8-O10-H13 179°", "relative_energy_ev": 0.188}
{"conformer": "4", "shape": "O1-C2-C3-N4 -152°; C6-C7-C8-O9 -144°; C7-C8-O10-H13 -177°", "relative_energy_ev": 0.207}
{"conformer": "5", "shape": "O1-C2-C3-N4 1°; C6-C7-C8-O9 0°; C7-C8-O10-H13 -180°", "relative_energy_ev": 0.229}

13
O=Cc1nscc1C(=O)O conformer 1, 0.000 eV
O -1.418 -1.098 -1.720
C -1.768 -0.250 -0.922
C -0.888 0.378 0.079
N -1.493 1.290 0.832
S -0.422 1.916 1.891
C 0.888 0.985 1.377
C 0.499 0.158 0.351
C 1.522 -0.766 -0.250
O 2.648 -0.763 0.174
O 1.150 -1.565 -1.238
H -2.801 0.117 -0.897
H 1.878 1.042 1.800
H 0.205 -1.445 -1.476

13
O=Cc1nscc1C(=O)O conformer 2, 0.181 eV
O -0.979 -2.034 2.453
C -0.429 -1.610 1.467
C -0.639 -0.208 0.978
N -1.458 0.577 1.656
S -1.527 2.046 0.946
C -0.456 1.691 -0.307
C -0.032 0.390 -0.170
C 0.912 -0.263 -1.096
O 1.304 -1.399 -1.013
O 1.305 0.571 -2.079
H 0.258 -2.218 0.868
H -0.173 2.394 -1.072
H 1.914 0.064 -2.631

13
O=Cc1nscc1C(=O)O conformer 3, 0.188 eV
O 2.248 -0.422 1.014
C 2.063 0.261 0.037
C 0.717 0.697 -0.418
N 0.688 1.785 -1.170
S -0.866 2.218 -1.447
C -1.552 0.950 -0.561
C -0.553 0.165 -0.047
C -0.870 -1.065 0.718
O -1.820 -1.166 1.451
O -0.028 -2.070 0.448
H 2.889 0.659 -0.571
H -2.614 0.802 -0.451
H -0.302 -2.814 0.997

13
O=Cc1nscc1C(=O)O conformer 4, 0.207 eV
O 0.510 0.913 -2.411
C 1.235 0.144 -1.834
C 1.081 -0.201 -0.394
N 2.185 -0.558 0.238
S 1.870 -0.738 1.836
C 0.227 -0.343 1.725
C -0.085 -0.075 0.416
C -1.466 0.150 -0.068
O -1.888 -0.200 -1.134
O -2.225 0.752 0.873
H 2.109 -0.322 -2.314
H -0.440 -0.339 2.571
H -3.112 0.817 0.496